# Electron affinities of radicals, calculated (isolated molecules, 298.15 K, machine-learned potential, ±3 kJ/mol)

radical: anion; electron affinity (kJ/mol)
- COC(=O)[CH]C=CCCO: COC(=O)[CH-]C=CCCO; 190.7
- COC(=O)CC=CCC[O]: COC(=O)CC=CCC[O-]; 208.4
- C#C[CH]S(=O)(=O)NCCc1ccccc1: C#C[CH-]S(=O)(=O)NCCc1ccccc1; 232.0
- [CH2]C(=O)Nc1ccc2ccc([N+](=O)[O-])cc2n1: [CH2-]C(=O)Nc1ccc2ccc([N+](=O)[O-])cc2n1; 245.0
- CC(=O)Oc1cc(C[O])nc(C(C)(C)C)n1: CC(=O)Oc1cc(C[O-])nc(C(C)(C)C)n1; 247.4
- [CH2]C(=O)Oc1cc(CO)nc(C(C)(C)C)n1: [CH2-]C(=O)Oc1cc(CO)nc(C(C)(C)C)n1; 262.6
- [NH]C(=O)C1=CC2C=CCC1C2: [NH-]C(=O)C1=CC2C=CCC1C2; 280.1
- COc1ccc(C(C)([O])C#N)cc1: COc1ccc(C(C)([O-])C#N)cc1; 294.2
- C#CCS(=O)(=O)[N]CCc1ccccc1: C#CCS(=O)(=O)[N-]CCc1ccccc1; 315.3
- CC(=O)[N]c1ccc2ccc([N+](=O)[O-])cc2n1: CC(=O)[N-]c1ccc2ccc([N+](=O)[O-])cc2n1; 327.9
- C=Cc1nc(C([O])=O)cs1: C=Cc1nc(C(=O)[O-])cs1; 354.4
- [C]#CCS(=O)(=O)NCCc1ccccc1: [C-]#CCS(=O)(=O)NCCc1ccccc1; 373.8